Computed bond lengths and angles (isolated molecules, atoms numbered as in the SMILES, hydrogens last):

**Cl[C@H]1SCC[C@@H]2c3ncncc3CC[C@@H]2S1**

bond,length (Å)
Cl1-C2,1.799
C2-S3,1.792
S3-C4,1.803
C4-C5,1.527
C5-C6,1.541
C6-C7,1.514
C7:N8,1.342
N8:C9,1.327
C9:N10,1.335
N10:C11,1.330
C11:C12,1.393
C12-C13,1.502
C13-C14,1.521
C14-C15,1.528
C15-S16,1.813
S16-C2,1.804
C15-C6,1.533
C12:C7,1.392

angle,value (degrees)
Cl1-C2-S3,113.8
Cl1-C2-S16,112.5
S3-C2-S16,116.8
C2-S3-C4,104.4
S3-C4-C5,117.6
C4-C5-C6,112.6
C5-C6-C7,110.3
C5-C6-C15,115.8
C7-C6-C15,110.4
C6-C7-N8,115.1
C6-C7-C12,123.6
N8-C7-C12,121.3
C7-N8-C9,117.0
N8-C9-N10,127.0

**CNc1cncs1**

bond,length (Å)
C1-N2,1.451
N2-C3,1.386
C3:C4,1.368
C4:N5,1.378
N5:C6,1.294
C6:S7,1.733
S7:C3,1.728

angle,value (degrees)
C1-N2-C3,115.8
N2-C3-C4,129.2
N2-C3-S7,121.3
C4-C3-S7,109.4
C3-C4-N5,115.6
C4-N5-C6,110.7
N5-C6-S7,115.2
C6-S7-C3,89.0

**O=C(/C=C(/O)c1ccc(F)cc1)Cc1cccs1**

bond,length (Å)
O1=C2,1.217
C2-C3,1.467
C3=C4,1.346
C4-O5,1.359
C4-C6,1.475
C6:C7,1.395
C7:C8,1.390
C8:C9,1.382
C9-F10,1.340
C9:C11,1.385
C11:C12,1.385
C2-C13,1.524
C13-C14,1.497
C14:C15,1.367
C15:C16,1.423
C16:C17,1.364
C17:S18,1.713
C12:C6,1.396
S18:C14,1.724

angle,value (degrees)
O1-C2-C3,125.0
O1-C2-C13,120.2
C3-C2-C13,114.8
C2-C3-C4,125.3
C3-C4-O5,117.5
C3-C4-C6,127.2
O5-C4-C6,115.3
C4-C6-C7,119.8
C4-C6-C12,120.6
C7-C6-C12,119.5
C6-C7-C8,120.6
C7-C8-C9,118.3
C8-C9-F10,118.8
C8-C9-C11,122.5

**O=C(/C=C(\O)c1ccc(F)cc1)Cc1cccs1**

bond,length (Å)
O1=C2,1.240
C2-C3,1.437
C3=C4,1.368
C4-O5,1.325
C4-C6,1.472
C6:C7,1.398
C7:C8,1.386
C8:C9,1.385
C9-F10,1.340
C9:C11,1.383
C11:C12,1.388
C2-C13,1.521
C13-C14,1.494
C14:C15,1.368
C15:C16,1.423
C16:C17,1.365
C17:S18,1.712
C12:C6,1.397
S18:C14,1.721

angle,value (degrees)
O1-C2-C3,122.6
O1-C2-C13,118.3
C3-C2-C13,119.1
C2-C3-C4,120.3
C3-C4-O5,121.6
C3-C4-C6,124.2
O5-C4-C6,114.3
C4-C6-C7,121.5
C4-C6-C12,119.3
C7-C6-C12,119.2
C6-C7-C8,120.7
C7-C8-C9,118.5
C8-C9-F10,118.7
C8-C9-C11,122.4